Electron affinities of radicals (computed, isolated molecules, 298.15 K, ±0.6 kcal/mol)

radical: anion; electron affinity (kcal/mol)
[CH2]C(=O)c1cccnc1-c1ccc(Cl)cc1: [CH2-]C(=O)c1cccnc1-c1ccc(Cl)cc1; 56.4